Acidities, calculated (gas phase, 298.15 K, from a machine-learned potential, ±2 kJ/mol)

**N#CCc1ccc(C(F)(F)F)cc1**

ion formed,atom,deprotonation enthalpy (kJ/mol)
N#C[CH-]c1ccc(C(F)(F)F)cc1,C,1417

**NCCOC=CS**

ion formed,atom,deprotonation enthalpy (kJ/mol)
NCCOC=C[S-],S,1432
[NH-]CCOC=CS,N,1632

**CC(=O)NC=CCC1CC1**

ion formed,atom,deprotonation enthalpy (kJ/mol)
CC(=O)[N-]C=CCC1CC1,N,1467
[CH2-]C(=O)NC=CCC1CC1,C,1545

**C#CC(N)C(=O)OCC(N)=O**

ion formed,atom,deprotonation enthalpy (kJ/mol)
C#C[C-](N)C(=O)OCC(N)=O,C,1428
C#CC(N)C(=O)OCC([NH-])=O,N,1455
[C-]#CC(N)C(=O)OCC(N)=O,C,1486
C#CC([NH-])C(=O)OCC(N)=O,N,1505
C#CC(N)C(=O)O[CH-]C(N)=O,C,1532

**C#CCC(C)(C)C(N)=O**

ion formed,atom,deprotonation enthalpy (kJ/mol)
C#CCC(C)(C)C([NH-])=O,N,1482
[C-]#CCC(C)(C)C(N)=O,C,1528

**OC=Cc1ccncc1**

ion formed,atom,deprotonation enthalpy (kJ/mol)
[O-]C=Cc1ccncc1,O,1395